Computed electron affinities of radicals (isolated molecules, 298.15 K, machine-learned potential, ±1.9 kJ/mol)

{"radical": "FC(F)C1C[N]OC1", "anion": "FC(F)C1C[N-]OC1", "electron_affinity_kj_per_mol": 76.6}
{"radical": "[NH]CC=CF", "anion": "[NH-]CC=CF", "electron_affinity_kj_per_mol": 99.1}
{"radical": "[CH2]C(=O)OCP", "anion": "[CH2-]C(=O)OCP", "electron_affinity_kj_per_mol": 186.6}
{"radical": "[CH2]S(=O)C(C)=CC#CC", "anion": "[CH2-]S(=O)C(C)=CC#CC", "electron_affinity_kj_per_mol": 191.2}
{"radical": "[CH2]S(=O)CC(O)CO", "anion": "[CH2-]S(=O)CC(O)CO", "electron_affinity_kj_per_mol": 213.0}
{"radical": "CS(=O)[CH]C(O)CO", "anion": "CS(=O)[CH-]C(O)CO", "electron_affinity_kj_per_mol": 213.7}
{"radical": "[NH]C(=O)N1CCCOC1", "anion": "[NH-]C(=O)N1CCCOC1", "electron_affinity_kj_per_mol": 265.1}
{"radical": "CS(=O)CC(O)C[O]", "anion": "CS(=O)CC(O)C[O-]", "electron_affinity_kj_per_mol": 265.6}
{"radical": "CS(=O)CC([O])CO", "anion": "CS(=O)CC([O-])CO", "electron_affinity_kj_per_mol": 287.8}
{"radical": "COCCOC([O])=O", "anion": "COCCOC(=O)[O-]", "electron_affinity_kj_per_mol": 366.2}